Computed isomers of C12H15N3O2S (gas phase, 298.15 K, from a machine-learned potential, ±0.3 kcal/mol):

isomer: enthalpy above the lowest of these (kcal/mol)
NC(=O)[C@H]1C[C@H]2S[C@@H]2C[C@@H]1COc1cccnn1: 25.8
NC(=O)[C@H]1C[C@H]2S[C@H]2C[C@H]1COc1cccnn1: 1.5
NC(=O)[C@H]1C[C@H]2S[C@H]2C[C@@H]1COc1cccnn1: 0.0